Conformers (calculated, isolated molecules, atoms numbered as in the SMILES, hydrogens last, from a machine-learned potential, ±0.1 kcal/mol)

CS/C=C\c1cccs1

conformer: shape | ΔE (kcal/mol)
- 1: C1-S2-C3-C4 180°; C3-C4-C5-C6 -1° | 0.00
- 2: C1-S2-C3-C4 -172°; C3-C4-C5-C6 -7° | 0.04

COC(=O)[C@@H]1CCCC[C@H]1S(=O)(=O)c1ccccc1C

- 1: C1-O2-C3-O4 0°; O2-C3-C5-C6 -48°; C9-C10-S11-O12 180°; C10-S11-C14-C15 105°; C3 on C5 axial; S11 on C10 axial | 0.00
- 2: C1-O2-C3-O4 -1°; O2-C3-C5-C6 167°; C9-C10-S11-O12 179°; C10-S11-C14-C15 104°; C3 on C5 axial; S11 on C10 axial | 0.94
- 3: C1-O2-C3-O4 0°; O2-C3-C5-C6 -52°; C9-C10-S11-O12 -177°; C10-S11-C14-C15 -82°; C3 on C5 axial; S11 on C10 axial | 0.98
- 4: C1-O2-C3-O4 2°; O2-C3-C5-C6 -89°; C9-C10-S11-O12 63°; C10-S11-C14-C15 -108° | 1.61

O[C@@H]1[C@@H]2CCCO[C@@](O)(OCCc3ccccc3)C[C@@]12O

- 1: H22-O1-C2-C3 -59°; O7-C8-O9-H31 -92°; O7-C8-O10-C11 -65°; C8-O10-C11-C12 -180°; O10-C11-C12-C13 -180°; hydrogen bond O9-H···O21 1.95 Å; hydrogen bond O21-H···O1 2.00 Å | 0.00
- 2: H22-O1-C2-C3 -59°; O7-C8-O9-H31 -92°; O7-C8-O10-C11 -66°; C8-O10-C11-C12 158°; O10-C11-C12-C13 -67°; hydrogen bond O9-H···O21 1.98 Å; hydrogen bond O21-H···O1 2.00 Å | 0.12
- 3: H22-O1-C2-C3 -58°; O7-C8-O9-H31 -92°; O7-C8-O10-C11 -69°; C8-O10-C11-C12 158°; O10-C11-C12-C13 178°; hydrogen bond O9-H···O21 1.96 Å; hydrogen bond O21-H···O1 2.00 Å | 0.20
- 4: H22-O1-C2-C3 75°; O7-C8-O9-H31 67°; O7-C8-O10-C11 36°; C8-O10-C11-C12 -123°; O10-C11-C12-C13 60°; hydrogen bond O1-H···O21 2.01 Å; hydrogen bond O21-H···O9 1.98 Å | 1.84
- 5: H22-O1-C2-C3 -58°; O7-C8-O9-H31 -92°; O7-C8-O10-C11 -176°; C8-O10-C11-C12 -136°; O10-C11-C12-C13 63°; hydrogen bond O9-H···O21 1.97 Å; hydrogen bond O21-H···O1 2.00 Å | 2.15

O[C@@H]1[C@@H]2CCCO[C@@](O)(OCCc3ccccc3)C[C@]12O

- 1: H22-O1-C2-C3 -80°; O7-C8-O9-H31 -172°; O7-C8-O10-C11 -60°; C8-O10-C11-C12 153°; O10-C11-C12-C13 -62°; hydrogen bond O21-H···O10 2.13 Å | 0.00
- 2: H22-O1-C2-C3 153°; O7-C8-O9-H31 -174°; O7-C8-O10-C11 -59°; C8-O10-C11-C12 90°; O10-C11-C12-C13 47°; hydrogen bond O21-H···O10 2.11 Å | 0.47
- 3: H22-O1-C2-C3 -80°; O7-C8-O9-H31 -170°; O7-C8-O10-C11 -60°; C8-O10-C11-C12 -114°; O10-C11-C12-C13 -178°; hydrogen bond O21-H···O10 1.96 Å | 1.51
- 4: H22-O1-C2-C3 151°; O7-C8-O9-H31 53°; O7-C8-O10-C11 -51°; C8-O10-C11-C12 106°; O10-C11-C12-C13 -180°; hydrogen bond O21-H···O10 1.95 Å | 1.52
- 5: H22-O1-C2-C3 143°; O7-C8-O9-H31 53°; O7-C8-O10-C11 -166°; C8-O10-C11-C12 -106°; O10-C11-C12-C13 89°; hydrogen bond O21-H···O10 2.06 Å | 2.81